# Geometry (computed, isolated molecules, Å, at the energy minimum)

## C#CCC[C@H](C)OC(=O)CCO, C9H14O3

26
C9H14O3
C 3.10 0.47 3.42
C 2.31 0.15 2.57
C 1.39 -0.23 1.50
C 2.00 0.01 0.12
C 1.08 -0.40 -1.02
C 1.71 -0.17 -2.38
O -0.12 0.41 -0.98
C -1.23 -0.14 -0.49
O -1.29 -1.26 -0.04
C -2.39 0.81 -0.57
C -3.58 0.31 0.25
O -4.10 -0.90 -0.25
H 3.78 0.76 4.19
H 0.47 0.34 1.61
H 1.11 -1.28 1.61
H 2.93 -0.56 0.03
H 2.25 1.07 0.00
H 0.78 -1.44 -0.91
H 1.03 -0.46 -3.17
H 1.97 0.88 -2.50
H 2.62 -0.76 -2.47
H -2.67 0.90 -1.62
H -2.07 1.79 -0.23
H -3.29 0.21 1.30
H -4.38 1.04 0.20
H -3.40 -1.55 -0.15

Rotational constants (GHz): 1.274, 0.475, 0.381

## Cl[C@H]1CC[C@@H]2CCC[C@@H]2C1, C9H15Cl

25
C9H15Cl
Cl -1.32 -3.54 -0.83
C -0.91 -1.86 -0.33
C -0.22 -1.88 1.02
C 0.10 -0.45 1.44
C 1.00 0.25 0.43
C 1.08 1.76 0.67
C -0.21 2.32 0.04
C -0.68 1.26 -0.98
C 0.41 0.18 -0.98
C -0.05 -1.22 -1.40
H -1.87 -1.36 -0.25
H 0.70 -2.46 0.94
H -0.86 -2.37 1.75
H -0.84 0.11 1.55
H 0.57 -0.44 2.42
H 1.99 -0.22 0.46
H 1.18 2.01 1.73
H 1.95 2.16 0.16
H -0.97 2.48 0.81
H -0.03 3.29 -0.42
H -1.64 0.84 -0.68
H -0.82 1.68 -1.98
H 1.20 0.49 -1.68
H 0.83 -1.86 -1.54
H -0.58 -1.18 -2.34

Rotational constants (GHz): 2.614, 0.674, 0.604

## CC(=O)N[C@H]1CC[C@H]2N[C@]21[C@@H](C)c1cocc1C(F)(F)F, C14H17F3N2O2

38
C14H17F3N2O2
C 2.41 -0.69 -3.60
C 1.18 -0.47 -2.76
O 0.36 0.39 -3.04
N 1.05 -1.29 -1.69
C -0.07 -1.26 -0.78
C -0.62 -2.67 -0.52
C -1.20 -2.65 0.90
C -0.37 -1.60 1.59
N 1.08 -1.72 1.32
C 0.27 -0.72 0.60
C 0.51 0.76 0.86
C 1.75 1.29 0.15
C -0.70 1.59 0.55
C -1.18 1.95 -0.67
O -2.30 2.71 -0.56
C -2.55 2.85 0.76
C -1.62 2.19 1.48
C -1.55 2.15 2.96
F -2.54 2.86 3.52
F -0.39 2.63 3.43
F -1.65 0.89 3.44
H 2.84 0.28 -3.85
H 3.16 -1.31 -3.12
H 2.11 -1.16 -4.54
H 1.80 -1.92 -1.47
H -0.83 -0.62 -1.24
H 0.22 -3.37 -0.56
H -1.34 -2.97 -1.28
H -2.24 -2.32 0.89
H -1.15 -3.62 1.38
H -0.67 -1.20 2.55
H 1.59 -1.24 2.07
H 0.69 0.83 1.94
H 1.59 1.36 -0.93
H 1.99 2.29 0.51
H 2.61 0.64 0.33
H -0.84 1.73 -1.67
H -3.41 3.44 1.04

Rotational constants (GHz): 0.505, 0.219, 0.186

## CC(=O)N[C@H]1CC[C@@H]2N[C@]12[C@H](C)c1cocc1C(F)(F)F, C14H17F3N2O2

38
C14H17F3N2O2
C -1.67 1.30 -2.91
C -1.74 0.38 -1.71
O -1.95 -0.82 -1.82
N -1.51 0.97 -0.51
C -1.48 0.25 0.76
C -2.81 -0.45 1.14
C -2.62 -1.96 0.92
C -1.13 -2.15 0.96
N -0.49 -1.50 2.13
C -0.44 -0.87 0.79
C 0.88 -0.65 0.08
C 1.77 -1.89 0.05
C 1.61 0.52 0.68
C 1.63 0.90 1.98
O 2.43 1.99 2.16
C 2.93 2.32 0.95
C 2.46 1.46 0.01
C 2.75 1.53 -1.44
F 3.61 2.52 -1.72
F 1.64 1.76 -2.16
F 3.28 0.40 -1.91
H -1.78 2.35 -2.64
H -0.71 1.17 -3.39
H -2.45 1.02 -3.61
H -1.30 1.95 -0.49
H -1.23 1.00 1.50
H -3.63 -0.05 0.54
H -3.02 -0.24 2.18
H -2.98 -2.26 -0.05
H -3.12 -2.55 1.69
H -0.69 -3.07 0.60
H 0.40 -1.97 2.31
H 0.63 -0.41 -0.96
H 2.70 -1.67 -0.48
H 1.28 -2.71 -0.47
H 2.04 -2.22 1.05
H 1.14 0.52 2.86
H 3.58 3.17 0.90

Rotational constants (GHz): 0.473, 0.254, 0.208